Bonds broken and formed (computed, gas phase, 298.15 K, bond dissociation enthalpies in kJ/mol, ±2 kJ/mol)

COC(=O)c1cccc(CCC(=O)O)c1 + CCl → C + COC(=O)c1ccc(Cl)c(CCC(=O)O)c1: ΔH -24.4 kJ/mol
  broken: H-C in COC(=O)c1cccc(CCC(=O)O)c1 471.8, C-Cl in CCl 349.7
  formed: H-C in C 438.0, C-Cl in COC(=O)c1ccc(Cl)c(CCC(=O)O)c1 407.9

COCc1ccno1 + [H][H] → CO + Cc1ccno1: ΔH -82.5 kJ/mol
  broken: O-C in COCc1ccno1 297.1, H-H in [H][H] 435.4
  formed: O-H in CO 438.1, C-H in Cc1ccno1 376.9

Cc1cccc(C(C)C)c1 + Cl → Cc1cccc(C(C)C)c1Cl + [H][H]: ΔH 59.0 kJ/mol
  broken: C-H in Cc1cccc(C(C)C)c1 467.7, Cl-H in Cl 431.1
  formed: C-Cl in Cc1cccc(C(C)C)c1Cl 404.4, H-H in [H][H] 435.4

COC(=O)c1ccc(C(C)C)nn1 + CCl → COC(C)=O + CC(C)c1ccc(Cl)nn1: ΔH -10.5 kJ/mol
  broken: C-C in COC(=O)c1ccc(C(C)C)nn1 423.9, C-Cl in CCl 349.7
  formed: C-C in COC(C)=O 395.3, C-Cl in CC(C)c1ccc(Cl)nn1 388.8